## Geometry and vibrations (computed, isolated molecules, Å, at the energy minimum)

### COC(=O)[C@H]1CC[C@H]2C[C@H](CN)[C@H](C(=O)c3nnns3)C[C@H]21, C14H20N4O3S

42
COC(=O)[C@H]1CC[C@H]2C[C@H](CN)[C@H](C(=O)c3nnns3)C[C@H]21
C 2.5214 -4.2514 0.3807
O 2.5683 -2.8960 -0.0785
C 2.6653 -1.9839 0.9049
O 2.7250 -2.2844 2.0713
C 2.6389 -0.5615 0.4101
C 2.9627 -0.3073 -1.0705
C 2.1914 0.9805 -1.4398
C 1.4166 1.3926 -0.1729
C 0.0961 2.1159 -0.4205
C -0.9781 1.2048 -1.0067
C -2.2698 1.9524 -1.3108
N -2.8299 2.5501 -0.0986
C -1.2049 -0.0357 -0.1175
C -1.8532 0.3058 1.2050
O -1.2613 0.7229 2.1781
C -3.3185 0.0297 1.3414
N -4.0825 -0.4813 0.4096
N -5.3634 -0.6059 0.8390
N -5.5795 -0.2199 2.0422
S -4.1807 0.3432 2.7652
C 0.1235 -0.7792 0.0848
C 1.2591 0.0927 0.6240
H 2.4691 -4.8607 -0.5141
H 1.6453 -4.4075 1.0051
H 3.4119 -4.4864 0.9571
H 3.3454 -0.0243 1.0447
H 2.6320 -1.1462 -1.6774
H 4.0354 -0.2073 -1.2252
H 2.8568 1.7800 -1.7622
H 1.5097 0.7881 -2.2686
H 2.0610 2.0528 0.4140
H 0.2585 2.9612 -1.0964
H -0.2571 2.5238 0.5295
H -0.6152 0.8117 -1.9619
H -2.0718 2.6870 -2.0995
H -3.0068 1.2469 -1.6970
H -2.3042 3.3683 0.1781
H -3.7811 2.8515 -0.2611
H -1.8969 -0.6931 -0.6450
H 0.4045 -1.1908 -0.8885
H -0.0268 -1.6331 0.7500
H 1.0839 0.2941 1.6779

Harmonic vibrations (cm^-1): 24, 26, 39, 55, 61, 81, 89, 128, 146, 153, 157, 165, 179, 194, 202, 227, 263, 279, 290, 305, 335, 342, 352, 406, 446, 466, 511, 523, 568, 592, 610, 648, 655, 665, 729, 749, 768, 770, 786, 803, 822, 845, 854, 881, 896, 905, 934, 956, 962, 980, 1000, 1017, 1028, 1036, 1046, 1060, 1071, 1078, 1113, 1118, 1136, 1156, 1185, 1188, 1192, 1219, 1226, 1241, 1254, 1255, 1269, 1282, 1286, 1297, 1300, 1308, 1317, 1321, 1329, 1351, 1362, 1376, 1380, 1390, 1405, 1416, 1430, 1436, 1469, 1477, 1487, 1491, 1495, 1500, 1508, 1509, 1523, 1658, 1743, 1784, 2992, 3016, 3023, 3026, 3031, 3056, 3064, 3064, 3068, 3070, 3075, 3078, 3079, 3096, 3116, 3130, 3146, 3178, 3509, 3594
Zero-point energy: 216.9 kcal/mol
Entropy at 298.15 K (vibrations below 60 cm^-1 counted as 60): 628.2 J/(mol K)
Rotational constants (GHz): 0.447, 0.159, 0.134

### COC(=O)[C@H]1CC[C@H]2C[C@H](CN)[C@H](C(=O)c3nnns3)C[C@@H]21, C14H20N4O3S

42
COC(=O)[C@H]1CC[C@H]2C[C@H](CN)[C@H](C(=O)c3nnns3)C[C@@H]21
C -3.1538 -0.2983 3.9217
O -2.0187 0.2977 3.2833
C -0.8905 -0.4301 3.3587
O -0.8267 -1.4906 3.9284
C 0.2285 0.2192 2.5915
C 1.6365 -0.1161 3.1357
C 2.4985 -0.4810 1.9043
C 1.6885 0.0260 0.7170
C 1.9725 -0.5652 -0.6499
C 0.9880 -0.0374 -1.7014
C 1.2471 1.4257 -2.0515
N 0.5696 1.7462 -3.3069
C -0.4721 -0.2697 -1.2342
C -1.4949 0.2598 -2.2120
O -2.3145 1.1098 -1.9418
C -1.5642 -0.3833 -3.5614
N -0.9010 -1.4517 -3.9236
N -1.1966 -1.8027 -5.2009
N -2.0460 -1.0485 -5.7947
S -2.5707 0.1872 -4.7988
C -0.7545 0.2788 0.1672
C 0.2595 -0.2857 1.1401
H -2.9730 -0.4058 4.9879
H -3.3564 -1.2776 3.4962
H -3.9796 0.3792 3.7386
H 0.0534 1.2959 2.5783
H 2.0468 0.7413 3.6664
H 1.5759 -0.9436 3.8388
H 2.6057 -1.5652 1.8261
H 3.4995 -0.0551 1.9529
H 1.7885 1.1184 0.6687
H 2.9934 -0.3484 -0.9732
H 1.8820 -1.6539 -0.5864
H 1.1331 -0.6155 -2.6172
H 0.8452 2.0843 -1.2808
H 2.3286 1.5977 -2.0864
H 0.5244 2.7449 -3.4544
H 1.0749 1.3504 -4.0893
H -0.6140 -1.3570 -1.2243
H -0.7000 1.3700 0.1630
H -1.7756 0.0296 0.4574
H 0.1625 -1.3799 1.1671

Harmonic vibrations (cm^-1): 18, 32, 36, 43, 61, 72, 86, 115, 135, 147, 150, 160, 182, 204, 212, 216, 274, 282, 298, 320, 332, 347, 354, 390, 419, 480, 484, 508, 544, 556, 608, 634, 652, 661, 692, 725, 753, 763, 799, 802, 818, 839, 886, 893, 921, 930, 941, 952, 985, 1000, 1015, 1020, 1032, 1046, 1065, 1075, 1086, 1094, 1106, 1110, 1136, 1149, 1180, 1185, 1197, 1200, 1215, 1219, 1239, 1249, 1255, 1265, 1285, 1286, 1310, 1312, 1321, 1328, 1337, 1344, 1358, 1369, 1376, 1395, 1402, 1413, 1417, 1432, 1468, 1479, 1491, 1493, 1495, 1496, 1508, 1514, 1518, 1657, 1744, 1790, 2978, 2993, 2996, 3015, 3020, 3043, 3046, 3050, 3065, 3066, 3067, 3074, 3083, 3094, 3100, 3128, 3147, 3179, 3503, 3593
Zero-point energy: 216.5 kcal/mol
Entropy at 298.15 K (vibrations below 60 cm^-1 counted as 60): 632.7 J/(mol K)
Rotational constants (GHz): 0.475, 0.140, 0.121

### COC(=O)[C@H]1CC[C@H]2C[C@H](CN)[C@@H](C(=O)c3nnns3)C[C@H]21, C14H20N4O3S

42
COC(=O)[C@H]1CC[C@H]2C[C@H](CN)[C@@H](C(=O)c3nnns3)C[C@H]21
C -4.2816 -2.0591 -0.4172
O -2.9260 -2.3358 -0.0476
C -2.0339 -2.1921 -1.0438
O -2.3424 -1.8648 -2.1618
C -0.6362 -2.4440 -0.5434
C 0.4195 -2.5684 -1.6554
C 1.6927 -1.8853 -1.1086
C 1.3820 -1.5465 0.3570
C 2.1791 -0.3989 0.9612
C 1.8134 0.9760 0.4031
C 2.5838 2.0686 1.1395
N 4.0130 1.9575 0.8533
C 0.3051 1.1904 0.5023
C -0.1356 2.4793 -0.1389
O 0.4523 3.0399 -1.0386
C -1.4358 3.0590 0.3239
N -2.1510 2.5915 1.3169
N -3.2746 3.3259 1.4991
N -3.4244 4.3105 0.6900
S -2.1570 4.4157 -0.3918
C -0.4674 0.0692 -0.2188
C -0.1291 -1.3015 0.3596
H -4.3746 -1.0385 -0.7791
H -4.6064 -2.7433 -1.1964
H -4.8637 -2.2000 0.4858
H -0.6688 -3.3500 0.0636
H 0.0588 -2.0818 -2.5592
H 0.5914 -3.6141 -1.9033
H 1.9072 -0.9770 -1.6723
H 2.5738 -2.5198 -1.1882
H 1.5677 -2.4443 0.9546
H 3.2486 -0.5611 0.8299
H 1.9981 -0.3787 2.0417
H 2.0864 1.0318 -0.6556
H 2.1741 3.0498 0.8791
H 2.4442 1.9316 2.2145
H 4.5423 2.5788 1.4495
H 4.1932 2.2490 -0.0989
H -0.0108 1.2027 1.5502
H -0.2155 0.1046 -1.2826
H -1.5419 0.2477 -0.1373
H -0.5498 -1.3746 1.3643

Harmonic vibrations (cm^-1): 22, 27, 34, 39, 60, 62, 82, 100, 111, 141, 153, 172, 178, 188, 200, 224, 235, 267, 277, 313, 329, 342, 374, 392, 425, 457, 481, 512, 527, 591, 605, 643, 658, 663, 735, 752, 758, 772, 792, 800, 826, 845, 858, 892, 909, 930, 946, 954, 961, 993, 1011, 1025, 1026, 1043, 1051, 1061, 1075, 1087, 1104, 1124, 1137, 1154, 1166, 1185, 1200, 1214, 1217, 1231, 1236, 1248, 1250, 1272, 1279, 1292, 1297, 1318, 1321, 1329, 1341, 1348, 1356, 1367, 1386, 1396, 1403, 1406, 1414, 1434, 1460, 1479, 1487, 1496, 1497, 1503, 1508, 1514, 1524, 1661, 1745, 1790, 3004, 3005, 3022, 3026, 3029, 3042, 3056, 3058, 3061, 3064, 3067, 3076, 3082, 3095, 3101, 3126, 3146, 3180, 3504, 3590
Zero-point energy: 216.4 kcal/mol
Entropy at 298.15 K (vibrations below 60 cm^-1 counted as 60): 639.4 J/(mol K)
Rotational constants (GHz): 0.283, 0.216, 0.138